Proton affinities, calculated (isolated molecules, 298.15 K, machine-learned potential, ±2 kJ/mol)

**CS(=O)CC(=O)OC(=O)Cc1ccc(N)cc1**

ion formed: atom | proton affinity (kJ/mol)
CS(=O)CC(=O)OC(=O)Cc1ccc([NH3+])cc1: N | 949.9
CS(=[OH+])CC(=O)OC(=O)Cc1ccc(N)cc1: O | 938.8
CS(=O)CC(=O)OC(=[OH+])Cc1ccc(N)cc1: O | 888.9
CS(=O)CC(=[OH+])OC(=O)Cc1ccc(N)cc1: O | 854.3

**O=C1CC(c2ccccc2)CCN1Cl**

[OH+]=C1CC(c2ccccc2)CCN1Cl: O | 895.7

**CP(C)C=NOC(=O)CCl**

C[PH+](C)C=NOC(=O)CCl: P | 907.2
CP(C)C=[NH+]OC(=O)CCl: N | 883.0
CP(C)C=NOC(=[OH+])CCl: O | 853.9

**CC(C)(C)C(CC(F)(F)F)C(=O)NCC1CC1**

CC(C)(C)C(CC(F)(F)F)C(=[OH+])NCC1CC1: O | 906.2

**COC=CCCCO**

COC=CCCC[OH2+]: O | 873.0
C[OH+]C=CCCCO: O | 872.2

**CSCC(=O)CC(F)(F)F**

C[SH+]CC(=O)CC(F)(F)F: S | 822.5
CSCC(=[OH+])CC(F)(F)F: O | 808.5

**CC(=O)OC=CCC(=O)O**

CC(=O)OC=CCC(O)=[OH+]: O | 866.3
CC(=[OH+])OC=CCC(=O)O: O | 859.3

**Sc1cocc1C1CC1**

[SH2+]c1cocc1C1CC1: S | 793.5

**O=C(O)c1cc(Cc2cnc[nH]2)c(Cl)cc1OC1CCCC1**

O=C(O)c1cc(Cc2c[nH+]c[nH]2)c(Cl)cc1OC1CCCC1: N | 977.6
OC(=[OH+])c1cc(Cc2cnc[nH]2)c(Cl)cc1OC1CCCC1: O | 896.7